# Conformers, calculated (isolated molecules, atoms numbered as in the SMILES, hydrogens last, ±0.1 kcal/mol)

## C#CCC(F)F

conformer,shape,relative energy (kcal/mol)
1,C2-C3-C4-F5 -175°,0.00
2,C2-C3-C4-F5 59°,1.12

## C=CO[C@@H](/C=C/CC(=O)O)[C@H]1CO1

conformer,shape,relative energy (kcal/mol)
1,C1-C2-O3-C4 -2°; C2-O3-C4-C5 76°; O3-C4-C5-C6 -142°; C5-C6-C7-C8 116°; C6-C7-C8-O9 -3°,0.00
2,C1-C2-O3-C4 -9°; C2-O3-C4-C5 83°; O3-C4-C5-C6 0°; C5-C6-C7-C8 124°; C6-C7-C8-O9 3°,0.88
3,C1-C2-O3-C4 -172°; C2-O3-C4-C5 70°; O3-C4-C5-C6 -130°; C5-C6-C7-C8 116°; C6-C7-C8-O9 -4°,1.19
4,C1-C2-O3-C4 0°; C2-O3-C4-C5 76°; O3-C4-C5-C6 -138°; C5-C6-C7-C8 -117°; C6-C7-C8-O9 128°,1.21
5,C1-C2-O3-C4 -7°; C2-O3-C4-C5 83°; O3-C4-C5-C6 2°; C5-C6-C7-C8 -119°; C6-C7-C8-O9 -90°,1.46